Reaction energies (calculated, isolated molecules, 298.15 K, from a machine-learned potential, ±5 kJ/mol):

reaction: ΔH (kJ/mol), Gibbs energy of reaction (kJ/mol)
CCOC1CC2CCCCC2(S(=O)(=O)Nc2ccncc2)C1 + methane (C) -> ethane (CC) + COC1CC2CCCCC2(S(=O)(=O)Nc2ccncc2)C1: 29.5, 24.6